Calculated geometry and vibrations (isolated molecules, Å, at the energy minimum):

**C#C[C@@H](C=C)OC/C=C\C(C)=O, C10H12O2**

24
C#C[C@@H](C=C)OC/C=C\C(C)=O C10H12O2
C 2.12 -2.38 1.35
C 2.17 -1.30 0.81
C 2.21 0.02 0.17
C 3.47 0.27 -0.61
C 4.52 -0.54 -0.66
O 1.12 0.20 -0.72
C -0.12 0.26 -0.05
C -1.17 0.46 -1.09
C -2.49 0.59 -0.88
C -3.10 0.55 0.46
C -4.60 0.71 0.52
O -2.43 0.40 1.47
H 2.07 -3.33 1.82
H 2.14 0.77 0.97
H 3.46 1.21 -1.15
H 5.39 -0.28 -1.23
H 4.52 -1.49 -0.12
H -0.31 -0.67 0.51
H -0.13 1.07 0.68
H -0.79 0.50 -2.10
H -3.15 0.73 -1.73
H -4.89 1.66 0.07
H -4.94 0.67 1.55
H -5.08 -0.08 -0.06

Vibrational wavenumbers, cm⁻¹: 21, 39, 64, 72, 110, 122, 143, 170, 193, 228, 277, 325, 334, 403, 416, 496, 552, 586, 615, 648, 668, 678, 710, 726, 854, 902, 958, 979, 981, 993, 1016, 1031, 1046, 1048, 1075, 1137, 1146, 1218, 1234, 1253, 1317, 1328, 1370, 1385, 1395, 1449, 1454, 1475, 1483, 1484, 1671, 1698, 1746, 2172, 2969, 3009, 3043, 3051, 3112, 3156, 3166, 3168, 3179, 3186, 3250, 3459
Zero-point energy: 506.3 kJ/mol
Entropy at 298.15 K (vibrations below 60 cm^-1 counted as 60): 488.5 J/(mol K)
Rotational constants (GHz): 2.355, 0.368, 0.334

**O=S(=O)(c1cc[nH]n1)[C@@H]1OCSC[C@@H]1Oc1ccccc1Cl, C13H13ClN2O4S2**

35
O=S(=O)(c1cc[nH]n1)[C@@H]1OCSC[C@@H]1Oc1ccccc1Cl C13H13ClN2O4S2
O -1.12 -2.38 2.47
S -0.71 -1.09 2.03
O -0.55 -0.02 2.98
C -1.79 -0.51 0.79
C -2.54 0.68 0.80
C -3.19 0.68 -0.41
N -2.81 -0.46 -1.04
N -1.95 -1.20 -0.33
C 0.84 -1.36 1.07
O 1.62 -2.35 1.68
C 2.22 -1.95 2.91
S 3.45 -0.67 2.69
C 2.32 0.53 1.96
C 1.63 -0.08 0.75
O 0.79 0.93 0.23
C 0.46 0.92 -1.09
C 0.75 -0.12 -1.98
C 0.34 -0.04 -3.31
C -0.36 1.07 -3.77
C -0.65 2.11 -2.89
C -0.24 2.03 -1.57
Cl -0.57 3.34 -0.50
H -2.56 1.43 1.58
H -3.86 1.38 -0.86
H -3.06 -0.76 -1.96
H 0.45 -1.81 0.15
H 1.45 -1.62 3.61
H 2.72 -2.83 3.30
H 1.59 0.87 2.69
H 2.91 1.38 1.63
H 2.40 -0.36 0.02
H 1.29 -0.99 -1.65
H 0.58 -0.85 -3.98
H -0.68 1.13 -4.80
H -1.18 2.99 -3.22

Vibrational wavenumbers, cm⁻¹: 35, 40, 48, 66, 80, 84, 100, 143, 150, 164, 177, 208, 233, 246, 263, 285, 308, 335, 350, 362, 406, 414, 431, 451, 475, 502, 554, 561, 582, 595, 608, 640, 669, 703, 713, 727, 736, 760, 765, 778, 781, 857, 860, 879, 882, 944, 949, 951, 962, 976, 989, 1022, 1060, 1066, 1070, 1095, 1096, 1129, 1153, 1165, 1182, 1183, 1184, 1220, 1266, 1275, 1277, 1290, 1299, 1314, 1326, 1341, 1350, 1378, 1385, 1387, 1404, 1442, 1479, 1480, 1491, 1493, 1521, 1547, 1626, 1637, 3044, 3062, 3084, 3093, 3150, 3156, 3192, 3202, 3213, 3221, 3272, 3297, 3671
Zero-point energy: 676.3 kJ/mol
Entropy at 298.15 K (vibrations below 60 cm^-1 counted as 60): 600.0 J/(mol K)
Rotational constants (GHz): 0.369, 0.200, 0.172

**CO[C@@](C)(N)O, C3H9NO2**

15
CO[C@@](C)(N)O C3H9NO2
C 1.76 -0.72 0.62
O 0.91 -0.39 -0.47
C -0.28 0.26 -0.11
C -0.89 0.75 -1.41
N -1.10 -0.68 0.65
O -0.08 1.38 0.70
H 2.58 -1.29 0.19
H 1.25 -1.33 1.36
H 2.16 0.18 1.09
H -0.23 1.48 -1.86
H -1.02 -0.09 -2.09
H -1.85 1.21 -1.21
H -2.02 -0.29 0.80
H -1.20 -1.54 0.13
H -0.01 1.06 1.61

Vibrational wavenumbers, cm⁻¹: 110, 190, 245, 272, 289, 357, 394, 450, 516, 540, 601, 794, 887, 921, 975, 1071, 1099, 1140, 1186, 1225, 1249, 1311, 1382, 1442, 1471, 1487, 1502, 1504, 1531, 1643, 3033, 3060, 3102, 3147, 3150, 3154, 3509, 3600, 3812
Zero-point energy: 343.0 kJ/mol
Entropy at 298.15 K (vibrations below 60 cm^-1 counted as 60): 342.3 J/(mol K)
Rotational constants (GHz): 4.889, 2.960, 2.873

**F[C@@H]1CC[C@H](c2cccs2)C1, C9H11FS**

22
F[C@@H]1CC[C@H](c2cccs2)C1 C9H11FS
F 0.62 -1.95 -1.96
C 0.18 -2.37 -0.70
C -1.32 -2.16 -0.63
C -1.42 -0.64 -0.46
C -0.29 -0.30 0.53
C 0.26 1.08 0.37
C 0.23 2.11 1.27
C 0.84 3.30 0.79
C 1.32 3.16 -0.48
S 1.04 1.58 -1.09
C 0.76 -1.44 0.35
H 0.49 -3.41 -0.60
H -1.83 -2.54 -1.51
H -1.71 -2.68 0.25
H -2.39 -0.31 -0.09
H -1.24 -0.15 -1.41
H -0.68 -0.35 1.55
H -0.21 2.01 2.26
H 0.91 4.22 1.36
H 1.82 3.89 -1.09
H 0.90 -1.98 1.28
H 1.73 -1.07 0.02

Vibrational wavenumbers, cm⁻¹: 14, 31, 122, 165, 216, 325, 330, 383, 417, 529, 537, 599, 634, 672, 707, 753, 768, 829, 836, 862, 870, 899, 912, 936, 975, 997, 1031, 1052, 1068, 1098, 1103, 1146, 1202, 1229, 1239, 1258, 1292, 1310, 1325, 1347, 1352, 1360, 1386, 1408, 1476, 1485, 1488, 1505, 1580, 3046, 3048, 3067, 3069, 3101, 3118, 3123, 3126, 3204, 3222, 3254
Zero-point energy: 475.2 kJ/mol
Entropy at 298.15 K (vibrations below 60 cm^-1 counted as 60): 409.5 J/(mol K)
Rotational constants (GHz): 2.204, 0.626, 0.556